Calculated geometry (gas phase, Å, at the energy minimum)

27
C11H9F3O4
O -1.1963 2.8211 0.5372
H 1.6260 5.6969 -0.8630
H -1.7745 0.6075 1.4996
C -0.9117 -3.0244 0.0511
C -0.3370 -0.7554 0.6562
C -1.2825 -1.7666 0.5100
C -0.5863 1.6883 0.1161
H -1.1506 3.7143 -1.3380
O 0.0008 1.6074 -0.9267
H -1.6510 -3.8036 -0.0643
H 1.7323 -0.2363 0.4277
C 0.9930 -1.0193 0.3320
F 0.9972 -5.4754 0.3202
C 0.4682 4.4209 -0.1438
H 2.4033 -2.4697 -0.3813
F 1.9671 -4.6326 -1.4052
C 0.8204 -4.6441 -0.7188
C -0.9581 3.9414 -0.2919
C 0.4173 -3.2728 -0.2673
H -2.3180 -1.5714 0.7551
O 1.2685 3.9930 0.6381
H -1.6334 4.7243 0.0424
C 1.3728 -2.2721 -0.1269
H -0.1271 0.9084 1.9992
O 0.7115 5.4224 -1.0054
F -0.1089 -5.2038 -1.5027
C -0.7431 0.6017 1.1506

Structure: O=C(O)COC(=O)Cc1ccc(C(F)(F)F)cc1

21
C6H13OP
H 1.3804 3.5068 -1.2324
H -3.0015 -1.3169 -1.1399
C 1.4859 2.3165 0.4932
C -0.0190 -0.9534 1.1429
H 0.8806 -1.5126 1.4302
O 0.3329 0.2307 0.4572
H 0.4681 1.8946 -1.2958
C 1.1389 1.0744 1.2445
C -0.0662 -2.1204 -1.4026
H -0.6341 -2.6238 -2.1841
C 1.0888 2.5872 -0.7474
H 0.6141 1.3368 2.1733
H -0.5638 -0.7150 2.0654
H -1.9102 0.0490 -0.8105
H 2.0587 0.5504 1.5378
P -1.0800 -2.0639 0.1261
H 2.1094 3.0201 1.0324
H -2.9744 -0.5845 0.4619
H 0.2108 -1.1226 -1.7392
C -2.3567 -0.8528 -0.3945
H 0.8373 -2.7009 -1.2187

Structure: C=CCOCP(C)C

34
C11H12N10S
N -0.3119 -2.0483 4.2211
H 1.2065 -0.9646 -3.2231
C 1.4473 0.5451 -0.8701
N 0.8992 0.8257 -2.1320
N 0.4127 -0.9647 2.2936
H -1.1235 1.6684 -0.6890
N 1.8709 -1.3033 4.1576
H 2.6385 1.0937 -3.3292
H -0.5282 -1.1545 1.9805
C -2.9323 0.4778 -0.5368
C -1.5040 0.6915 -0.3963
N -4.9854 -0.3687 -0.5853
H -0.2190 -0.0128 -3.6814
H 3.0868 -0.3357 2.4726
C 1.2395 -0.3716 1.3519
H -3.4281 -1.6494 0.0048
C -3.7188 -0.6671 -0.3179
N -3.7350 1.4694 -0.9411
C 3.2683 0.5303 0.5153
N -0.7521 -0.2477 0.0350
H -0.2305 -0.9528 -2.1869
H 1.1542 1.9125 -3.8697
H 2.0650 2.5269 -2.4761
C 1.7447 1.6314 -2.9991
C 2.5934 -0.0927 1.5478
C 0.6344 0.0024 0.1455
N 0.0754 -2.4236 5.3889
N 2.7348 0.8222 -0.6744
S 1.6583 -1.9982 5.6108
H 4.3099 0.7962 0.6403
C 0.7138 -1.4166 3.5382
C 0.3876 -0.3441 -2.8401
H -5.7481 1.4169 -1.2092
N -4.9246 0.9060 -0.9462

Structure: CN(C)c1nccc(Nc2nnsn2)c1/N=C/c1cn[nH]n1

14
C4H8O2
H -0.7668 -1.5690 0.8081
H 1.6509 -1.1984 1.1039
H -2.0105 -0.5126 -1.0370
O -1.2095 0.9908 0.0491
C -1.0199 -0.1492 -0.7772
C 0.0264 1.5167 0.4401
C 1.0819 -0.5431 0.4501
H 0.5999 1.7995 -0.4562
H 0.0317 -2.0318 -0.7036
H -0.5064 0.1544 -1.6988
H 1.7145 -0.2660 -0.4034
H -0.1737 2.3823 1.0618
C -0.1986 -1.1946 -0.0429
O 0.7799 0.6209 1.2061

Structure: C1COCOC1

23
C7H9N3O4
C 0.0841 2.7153 -0.9630
O -1.1302 1.4851 1.2128
H -1.8087 -0.9811 0.4161
O -0.2509 -1.2351 -0.9178
H -0.7262 3.8881 0.7587
N 0.7043 3.1954 -2.0867
C -0.6955 0.8186 0.2919
H 0.9996 -0.7110 1.5558
C 0.6341 -2.3201 -0.6266
N -0.0922 1.3550 -0.8003
H -0.5864 -4.3094 0.5905
O -0.7186 -3.4745 1.0434
C -0.2395 3.7801 -0.1893
H 0.3900 -3.1518 -1.2868
C 0.4219 -2.6566 0.8404
H 0.2047 0.7285 -1.5318
C 0.0887 -1.2941 1.4172
H -0.4429 -1.3614 2.3606
H 1.6668 -2.0108 -0.8069
H 1.3117 -3.1018 1.2898
C -0.7629 -0.6931 0.3003
O 0.1785 4.8795 -0.8354
N 0.7695 4.4553 -2.0329

Structure: O=C(Nc1conn1)[C@@H]1C[C@@H](O)CO1

23
C7H9N3O4
H 1.8191 0.4168 1.7898
H -0.9077 0.2365 -1.4312
H -0.2034 1.8292 2.9402
C -0.1532 1.3739 1.9497
H -0.6901 3.2928 1.1087
O 1.6289 -1.1621 -0.2152
H 1.8193 1.5596 -0.6864
N -0.2601 -0.5239 -1.2969
O -0.7480 -3.8702 -2.3262
N -1.7451 -1.9573 -2.4870
C 0.8243 -0.2981 -0.5175
H -1.8810 1.9999 0.8091
O -0.1716 1.9194 -0.3465
N -1.8557 -3.1692 -2.8225
H 1.8177 2.1832 1.6225
O -0.8102 0.1148 1.9296
C -0.5926 -1.7783 -1.7670
C -0.8218 2.2312 0.8958
C 1.0017 1.1541 -0.0893
H -0.2827 -0.5164 2.4243
C 0.0203 -2.9837 -1.6743
C 1.2647 1.2701 1.4061
H 0.9270 -3.3222 -1.2159

Structure: O=C(Nc1conn1)[C@@H]1C[C@H](O)CO1